Computed reaction thermochemistry (isolated molecules, 298.15 K, from a machine-learned potential, ±0.6 kcal/mol):

reaction                                                                         type                                             reaction enthalpy (kcal/mol)
O=[N+]([O-])c1ccnnc1 + ClCl → O=[N+]([O-])c1cnncc1Cl + Cl                        chlorination of the aromatic ring                -22.3
O=[N+]([O-])c1ccnnc1 + O[N+](=O)[O-] → O=[N+]([O-])c1cnncc1[N+](=O)[O-] + O      nitration of the aromatic ring with nitric acid  -15.4
O=[N+]([O-])c1ccnnc1 + 3 [H][H] → Nc1ccnnc1 + 2 O                                reduction of the nitro group with hydrogen       -116.8
O=[N+]([O-])c1ccnnc1 + ClCl → O=[N+]([O-])c1ccnnc1Cl + Cl                        chlorination of the aromatic ring                -22.9
O=[N+]([O-])c1ccnnc1 + O[N+](=O)[O-] → O=[N+]([O-])c1ccnnc1[N+](=O)[O-] + O      nitration of the aromatic ring with nitric acid  -16.8
O=[N+]([O-])c1ccns1 + O[N+](=O)[O-] → O=[N+]([O-])c1cc([N+](=O)[O-])sn1 + O      nitration of the aromatic ring with nitric acid  -23.1
O=[N+]([O-])c1ccns1 + 3 [H][H] → Nc1ccns1 + 2 O                                  reduction of the nitro group with hydrogen       -114.4
O=[N+]([O-])c1ccns1 + O[N+](=O)[O-] → O=[N+]([O-])c1cnsc1[N+](=O)[O-] + O        nitration of the aromatic ring with nitric acid  -15.8
O=[N+]([O-])c1ccns1 + ClCl → O=[N+]([O-])c1cc(Cl)ns1 + Cl                        chlorination of the aromatic ring                -27.6
O=[N+]([O-])c1ccns1 + ClCl → O=[N+]([O-])c1sncc1Cl + Cl                          chlorination of the aromatic ring                -22.9
O=[N+]([O-])c1cn[nH]n1 + ClCl → O=[N+]([O-])c1n[nH]nc1Cl + Cl                    chlorination of the aromatic ring                -22.3
O=[N+]([O-])c1cn[nH]n1 + 3 [H][H] → Nc1cn[nH]n1 + 2 O                            reduction of the nitro group with hydrogen       -116.3
O=[N+]([O-])c1cn[nH]n1 + O[N+](=O)[O-] → O=[N+]([O-])c1n[nH]nc1[N+](=O)[O-] + O  nitration of the aromatic ring with nitric acid  -14.3